# Electron affinities of radicals, calculated (isolated molecules, 298.15 K, ±0.5 kcal/mol)

radical,anion,electron affinity (kcal/mol)
CC(C)COC(=O)O[CH]S(C)=O,CC(C)COC(=O)O[CH-]S(C)=O,45.2
[CH2]S(=O)COC(=O)OCC(C)C,[CH2-]S(=O)COC(=O)OCC(C)C,48.8